## Conformers (computed, gas phase, atoms numbered as in the SMILES, hydrogens last, ±0.1 kcal/mol)

### O=C(OCCl)c1cccc(C2CC2)c1

| conformer | shape | energy above the lowest (kcal/mol) |
| --- | --- | --- |
| 1 | O1-C2-O3-C4 -3°; C2-O3-C4-Cl5 -85°; O1-C2-C6-C7 178°; C9-C10-C11-C12 -120° | 0.00 |
| 2 | O1-C2-O3-C4 0°; C2-O3-C4-Cl5 -180°; O1-C2-C6-C7 -178°; C9-C10-C11-C12 145° | 0.24 |
| 3 | O1-C2-O3-C4 0°; C2-O3-C4-Cl5 -179°; O1-C2-C6-C7 1°; C9-C10-C11-C12 145° | 0.28 |
| 4 | O1-C2-O3-C4 0°; C2-O3-C4-Cl5 -180°; O1-C2-C6-C7 180°; C9-C10-C11-C12 -35° | 0.40 |
| 5 | O1-C2-O3-C4 0°; C2-O3-C4-Cl5 -179°; O1-C2-C6-C7 -180°; C9-C10-C11-C12 -127° | 1.41 |

### CS(=O)(=O)c1c(Br)cccc1-c1ccccc1

| conformer | shape | energy above the lowest (kcal/mol) |
| --- | --- | --- |
| 1 | C1-S2-C5-C6 -73°; C10-C11-C12-C13 88° | 0.00 |
| 2 | C1-S2-C5-C6 65°; C10-C11-C12-C13 -66° | 0.07 |
| 3 | C1-S2-C5-C6 142°; C10-C11-C12-C13 -59° | 0.70 |